A relaxed molecule, calculated positions (Å). Atoms in no particular order

atom  x (Å)   y (Å)   z (Å)
H1    -2.266  0.385   0.983
O2    0.334   0.315   -3.706
C3    0.435   -0.276  -2.703
H4    1.169   0.788   -0.451
H5    -0.480  -1.356  1.017
H6    1.841   -0.728  0.128
H7    -0.554  0.348   2.837
H8    -1.181  1.476   0.013
C9    0.578   -0.904  -1.553
C10   -0.236  0.670   1.858
H11   0.518   1.444   1.856
C12   -1.257  0.690   0.750
C13   0.931   -0.260  -0.259
F14   0.346   -2.244  -1.528
C15   -0.179  -0.349  0.759

SMILES: O=C=C(F)CC1CC1